**Electron affinities of radicals, computed (gas phase, 298.15 K, from a machine-learned potential, ±0.6 kcal/mol)**

radical	anion	electron affinity (kcal/mol)
[NH]C(=O)C1CCN(C(F)(F)F)C(=O)C1	[NH-]C(=O)C1CCN(C(F)(F)F)C(=O)C1	80.4
NC(=O)[C]1CCN(C(F)(F)F)C(=O)C1	NC(=O)[C-]1CCN(C(F)(F)F)C(=O)C1	46.8
NC(=O)C1[CH]C(=O)N(C(F)(F)F)CC1	NC(=O)C1[CH-]C(=O)N(C(F)(F)F)CC1	56.7